Reaction thermochemistry, computed (isolated molecules, 298.15 K, ±0.8 kcal/mol)

reaction: type | heat of reaction (kcal/mol)
CC(=O)OCNC(=O)OCC#N + O (water) ⇌ CC(=O)OCN + N#CCOC(=O)O: hydrolysis of the C(=O)-N bond | 8.7
CC(=O)OCNC(=O)OCC#N + ClCl (chlorine) ⇌ CC(=O)OCNC(=O)OC(Cl)C#N + Cl (hydrogen chloride): chlorination of a saturated carbon | -24.7
CC(=O)OCNC(=O)OCC(=O)O + O (water) ⇌ CC(=O)OCN + O=C(O)COC(=O)O: hydrolysis of the C(=O)-N bond | 8.2
CC(=O)OCNC(=O)OCC(=O)O + CO (methanol) ⇌ COC(=O)COC(=O)NCOC(C)=O + O (water): esterification with methanol | -5.6
CC(=O)OCNC(=O)OCC1CC1 + O (water) ⇌ CC(=O)OCN + O=C(O)OCC1CC1: hydrolysis of the C(=O)-N bond | 7.8
CC(=O)OCNC(=O)OCC1CC1 + C (methane) ⇌ CC (ethane) + O=COCNC(=O)OCC1CC1: exchange of groups with methane | 12.5
CC(=O)OCNC(=O)OCCN + ClCl (chlorine) ⇌ NCCOC(=O)NCOC(=O)CCl + Cl (hydrogen chloride): chlorination of a saturated carbon | -22.9
CC(=O)OCNC(=O)OCCN + O (water) ⇌ CC(=O)OCN + NCCOC(=O)O: hydrolysis of the C(=O)-N bond | 7.4
CC(=O)OCNC(=O)OCCO + ClCl (chlorine) ⇌ CC(=O)OCNC(=O)OC(Cl)CO + Cl (hydrogen chloride): chlorination of a saturated carbon | -32.4
CC(=O)OCNC(=O)OCCO + ClCl (chlorine) ⇌ CC(=O)OC(Cl)NC(=O)OCCO + Cl (hydrogen chloride): chlorination of a saturated carbon | -28.2